**Geometry, computed (gas phase, Å, at the energy minimum)**

CCCC(=O)N(C)COC, C7H15NO2:

Rotational constants (GHz): 2.098, 0.804, 0.706

25
C7H15NO2
H -1.5372 -1.3448 1.7052
C 0.7955 -0.5833 -2.5044
H 1.1152 0.0219 3.6100
H 0.5877 -1.3903 2.6578
H 0.3784 1.2077 -1.3775
C -1.3763 1.7586 0.4297
H -0.4542 2.2811 0.6893
C -0.1221 0.2751 -1.6471
C -1.5847 -0.2629 1.8155
H -2.5867 0.0551 2.0953
C 0.5756 -0.3005 2.7249
O -0.7481 0.1847 2.8528
H 2.8048 -1.3941 -2.5069
C -0.5777 -0.4437 -0.3887
H 1.0667 0.1059 1.8370
O -0.3853 -1.6379 -0.2284
H 2.0743 -1.2785 -0.9087
H -1.6788 2.0481 -0.5725
N -1.2436 0.3168 0.5386
H -2.1475 2.0794 1.1258
H 0.3230 -1.5505 -2.6694
H 0.9053 -0.1024 -3.4775
C 2.1661 -0.7814 -1.8725
H -1.0178 0.5592 -2.2062
H 2.6672 0.1764 -1.7220

CCP(=O)(O)O, C2H7O3P:

Rotational constants (GHz): 4.236, 2.319, 2.265

13
C2H7O3P
H 0.1404 0.0931 2.1524
H -1.3047 -2.0302 -0.8248
H 1.8864 0.2068 1.9226
O -2.0303 0.2479 0.1014
H 1.0153 -1.2204 1.3659
O -0.7397 0.7729 -2.0458
H -1.6122 1.0984 -2.2848
H 0.6977 1.6161 0.2171
C 0.9581 -0.1390 1.4734
C 0.7427 0.5313 0.1191
H 1.5505 0.2990 -0.5758
P -0.7887 0.0282 -0.6401
O -0.5156 -1.5040 -0.9806

COP(=O)(OC)[C@H]1CCC[C@@H](Cl)C1, C8H16ClO3P:

Rotational constants (GHz): 1.096, 0.351, 0.308

29
C8H16ClO3P
H 0.0505 -0.1705 1.7399
H 1.7600 -0.1797 1.3358
H 1.0832 -2.2970 2.4818
C -0.4633 -2.8299 1.0809
H 1.2319 -0.8457 -0.9912
H -2.1882 3.3234 0.2919
C -0.8074 -2.5942 -0.3772
C 0.8557 -2.1435 1.4266
O 1.7520 1.8330 -0.3454
H -1.2682 -2.4210 1.6969
H -1.6977 -0.6747 -0.1259
C 0.4410 -0.4285 -0.3581
H 3.1274 3.3246 -0.3441
H -0.0760 -3.0825 -1.0210
C -1.9688 2.3777 -0.1938
H -0.4120 -3.8999 1.2794
H 1.4625 3.8622 -0.0259
O -0.0089 1.5552 -2.2219
H -2.0140 2.4883 -1.2739
Cl -2.3757 -3.3759 -0.7683
H -1.1217 -0.9760 -1.7650
C -0.8858 -1.1157 -0.7110
H 1.6672 -2.6056 0.8571
P 0.3441 1.3022 -0.8245
H -2.6822 1.6252 0.1354
H 1.9523 3.4118 -1.6803
C 2.0870 3.1997 -0.6221
O -0.6492 1.9891 0.2118
C 0.8045 -0.6520 1.1119

NC[C@H]1C(=O)NC(=O)[C@H]1CCl, C6H9ClN2O2:

Rotational constants (GHz): 1.355, 0.739, 0.588

20
C6H9ClN2O2
H -1.6206 0.3433 2.2782
C 1.4233 1.1323 0.1049
H -1.4396 -1.4627 0.1461
C 1.3731 -1.1646 -0.2364
H -1.0151 2.2242 0.6785
H -1.9775 0.8748 0.0796
C 0.1804 -0.6101 -1.0003
H -0.0624 1.5356 -1.3777
C -1.0305 -1.5025 -0.8569
O 1.8356 2.1943 0.5005
H -0.7720 -2.5260 -1.1066
C -1.0104 1.1462 0.4992
N -0.7854 0.3553 1.7091
H -0.0627 0.7796 2.2770
H 2.9499 -0.1675 0.7435
H 0.4851 -0.6246 -2.0503
N 2.0818 -0.0746 0.2408
O 1.6904 -2.3171 -0.0991
C 0.0732 0.8537 -0.5404
Cl -2.3165 -0.9897 -1.9897

NC[C@H]1C(=O)NC(=O)[C@@H]1CCl, C6H9ClN2O2:

Rotational constants (GHz): 1.309, 0.730, 0.623

20
C6H9ClN2O2
O 2.5533 1.0118 -0.0331
C -1.4194 -1.7793 0.1507
C 0.0051 0.9775 -1.5222
H -0.8879 2.8142 -1.3776
N 1.3652 -0.0802 1.6056
N -0.3505 2.1915 -0.7920
H -2.0577 -2.0374 0.9900
H 0.8015 -0.9754 -1.0954
H 0.8041 1.1259 -2.2524
C 1.5978 0.3651 0.3177
C 0.1224 -0.6610 1.7872
H -1.3257 0.2942 0.6024
Cl -0.3580 -3.1891 -0.1352
H -0.8748 0.6274 -2.0629
O -0.2837 -1.1394 2.8138
H 2.0213 0.0528 2.3580
H -2.0190 -1.6500 -0.7455
C 0.4376 -0.1042 -0.5444
H 0.4913 2.6904 -0.5329
C -0.6228 -0.5349 0.4680